Effects of one substituent (calculated, gas phase, 298.15 K, machine-learned potential, ±1.8 kJ/mol)

Bond dissociation enthalpy

substituent: molecule; product; bond dissociation enthalpy (kJ/mol)
- formyl: CC(C=[N+]=[N-])CC=O; CC([CH]C=O)C=[N+]=[N-] + [H]; 381
- methoxycarbonyl: COC(=O)CC(C)C=[N+]=[N-]; COC(=O)[CH]C(C)C=[N+]=[N-] + [H]; 397
- cyclopropyl: CC(C=[N+]=[N-])CC1CC1; CC([CH]C1CC1)C=[N+]=[N-] + [H]; 406
- chloro: CC(C=[N+]=[N-])CCl; CC([CH]Cl)C=[N+]=[N-] + [H]; 411
- methylsulfonyl: CC(C=[N+]=[N-])CS(C)(=O)=O; CC([CH]S(C)(=O)=O)C=[N+]=[N-] + [H]; 415
- aminomethyl: CC(C=[N+]=[N-])CCN; CC([CH]CN)C=[N+]=[N-] + [H]; 418
- H: CC(C)C=[N+]=[N-]; [CH2]C(C)C=[N+]=[N-] + [H]; 427

substituent: molecule; product; bond dissociation enthalpy (kJ/mol)
- vinyl: C=CCCCCCO; [CH2]C=C + [CH2]CCCO; 312
- ethynyl: C#CCCCCCO; C#C[CH2] + [CH2]CCCO; 330
- methylthio: CSCCCCCO; [CH2]SC + [CH2]CCCO; 341
- dimethylamino: CN(C)CCCCCO; [CH2]N(C)C + [CH2]CCCO; 343
- formyl: O=CCCCCCO; [CH2]C=O + [CH2]CCCO; 347
- mercapto: OCCCCCS; [CH2]CCCO + [CH2]S; 348
- cyano: N#CCCCCCO; [CH2]C#N + [CH2]CCCO; 351
- acetamido: CC(=O)NCCCCCO; [CH2]NC(C)=O + [CH2]CCCO; 358
- acetyl: CC(=O)CCCCCO; [CH2]C(C)=O + [CH2]CCCO; 358
- cyclopropyl: OCCCCCC1CC1; [CH2]CCCO + [CH2]C1CC1; 360
- carboxy: O=C(O)CCCCCO; [CH2]C(=O)O + [CH2]CCCO; 362
- methoxy: COCCCCCO; [CH2]OC + [CH2]CCCO; 363
- hydroxy: OCCCCCO; [CH2]O + [CH2]CCCO; 364
- carbamoyl: NC(=O)CCCCCO; [CH2]C(N)=O + [CH2]CCCO; 365
- methoxycarbonyl: COC(=O)CCCCCO; [CH2]C(=O)OC + [CH2]CCCO; 369
- isopropyl: CC(C)CCCCCO; [CH2]C(C)C + [CH2]CCCO; 371
- tert-butyl: CC(C)(C)CCCCCO; [CH2]C(C)(C)C + [CH2]CCCO; 371
- ethyl: CCCCCCCO; [CH2]CC + [CH2]CCCO; 371
- chloro: OCCCCCCl; [CH2]CCCO + [CH2]Cl; 372
- hydroxymethyl: OCCCCCCO; [CH2]CO + [CH2]CCCO; 373
- benzyl: OCCCCCCc1ccccc1; [CH2]CCCO + [CH2]Cc1ccccc1; 376
- bromo: OCCCCCBr; [CH2]CCCO + [CH2]Br; 377
- nitro: O=[N+]([O-])CCCCCO; [CH2][N+](=O)[O-] + [CH2]CCCO; 382
- aminomethyl: NCCCCCCO; [CH2]CN + [CH2]CCCO; 383
- acetoxy: CC(=O)OCCCCCO; [CH2]OC(C)=O + [CH2]CCCO; 383
- fluoro: OCCCCCF; [CH2]CCCO + [CH2]F; 384
- trifluoromethyl: OCCCCCC(F)(F)F; [CH2]CCCO + [CH2]C(F)(F)F; 391
- methylsulfonyl: CS(=O)(=O)CCCCCO; [CH2]S(C)(=O)=O + [CH2]CCCO; 391

Proton affinity

substituent: molecule; product; proton affinity (kJ/mol)
- nitro: Nc1cc([N+](=O)[O-])ccn1; Nc1cc([N+](=O)[O-])cc[nH+]1; 896
- cyano: N#Cc1ccnc(N)c1; N#Cc1cc[nH+]c(N)c1; 900
- methylsulfonyl: CS(=O)(=O)c1ccnc(N)c1; CS(=O)(=O)c1cc[nH+]c(N)c1; 914
- trifluoromethyl: Nc1cc(C(F)(F)F)ccn1; Nc1cc(C(F)(F)F)cc[nH+]1; 915
- formyl: Nc1cc(C=O)ccn1; Nc1cc(C=O)cc[nH+]1; 924
- carboxy: Nc1cc(C(=O)O)ccn1; Nc1cc(C(=O)O)cc[nH+]1; 931
- fluoro: Nc1cc(F)ccn1; Nc1cc(F)cc[nH+]1; 931
- chloro: Nc1cc(Cl)ccn1; Nc1cc(Cl)cc[nH+]1; 933
- bromo: Nc1cc(Br)ccn1; Nc1cc(Br)cc[nH+]1; 934
- acetyl: CC(=O)c1ccnc(N)c1; CC(=O)c1cc[nH+]c(N)c1; 936
- carbamoyl: NC(=O)c1ccnc(N)c1; NC(=O)c1cc[nH+]c(N)c1; 937
- methoxycarbonyl: COC(=O)c1ccnc(N)c1; COC(=O)c1cc[nH+]c(N)c1; 941
- ethynyl: C#Cc1ccnc(N)c1; C#Cc1cc[nH+]c(N)c1; 945
- H: Nc1ccccn1; Nc1cccc[nH+]1; 948
- mercapto: Nc1cc(S)ccn1; Nc1cc(S)cc[nH+]1; 954
- hydroxy: Nc1cc(O)ccn1; Nc1cc(O)cc[nH+]1; 959
- acetoxy: CC(=O)Oc1ccnc(N)c1; CC(=O)Oc1cc[nH+]c(N)c1; 960
- vinyl: C=Cc1ccnc(N)c1; C=Cc1cc[nH+]c(N)c1; 962
- methyl: Cc1ccnc(N)c1; Cc1cc[nH+]c(N)c1; 964
- ethyl: CCc1ccnc(N)c1; CCc1cc[nH+]c(N)c1; 966
- phenyl: Nc1cc(-c2ccccc2)ccn1; Nc1cc(-c2ccccc2)cc[nH+]1; 967
- hydroxymethyl: Nc1cc(CO)ccn1; Nc1cc(CO)cc[nH+]1; 968
- isopropyl: CC(C)c1ccnc(N)c1; CC(C)c1cc[nH+]c(N)c1; 969
- methylthio: CSc1ccnc(N)c1; CSc1cc[nH+]c(N)c1; 970
- cyclopropyl: Nc1cc(C2CC2)ccn1; Nc1cc(C2CC2)cc[nH+]1; 972
- tert-butyl: CC(C)(C)c1ccnc(N)c1; CC(C)(C)c1cc[nH+]c(N)c1; 972
- benzyl: Nc1cc(Cc2ccccc2)ccn1; Nc1cc(Cc2ccccc2)cc[nH+]1; 973
- aminomethyl: NCc1ccnc(N)c1; NCc1cc[nH+]c(N)c1; 973
- methoxy: COc1ccnc(N)c1; COc1cc[nH+]c(N)c1; 974
- acetamido: CC(=O)Nc1ccnc(N)c1; CC(=O)Nc1cc[nH+]c(N)c1; 976
- amino: Nc1ccnc(N)c1; Nc1cc[nH+]c(N)c1; 990
- dimethylamino: CN(C)c1ccnc(N)c1; CN(C)c1cc[nH+]c(N)c1; 1009